# Geometry, computed (gas phase, Å, at the energy minimum)

20
C6H10O2S2
C -1.8490 0.5432 -0.0126
H -3.9152 -1.2915 -0.5095
S -2.5883 0.3662 -1.6143
S 2.6440 0.9966 0.1245
H 2.1819 -1.3449 0.0655
C -0.5302 0.7479 0.0747
H -0.4567 0.9995 2.2309
H 1.9725 1.1730 2.4348
H -2.5201 0.5359 0.8383
H 3.4247 -0.9281 1.2961
H 3.8499 -0.9442 -0.4390
H -2.3667 -1.9519 -1.1391
H -3.7195 -1.5981 -2.2558
O 3.8217 1.7638 0.5869
C 1.4877 1.0229 1.4769
C 3.0639 -0.7462 0.2859
C -3.2131 -1.2997 -1.3416
C 0.1569 0.9408 1.3390
O -1.4844 0.2582 -2.5924
H 0.0400 0.7564 -0.8490
SMILES: C[S@](=O)/C=C\C=C\[S@](C)=O

18
C5H10OSSi
S -0.2521 2.5619 0.6999
H 1.7580 2.9150 1.9477
C 0.7386 2.6286 2.2013
H -2.0555 -3.0608 -2.4921
H -0.9216 0.0052 -0.1306
O -1.5549 1.9656 1.0685
H 0.7084 1.6495 2.6738
H -2.2952 -1.7466 -0.4916
H 1.8527 -0.7264 -1.3560
H 0.9487 -2.8001 -1.9743
H 1.7252 1.5489 -0.3448
H -1.3987 -3.9754 -0.3842
C 0.2798 -2.1157 -1.4596
Si -1.4525 -2.7357 -1.1844
C 0.8143 -0.9290 -1.1104
H 0.2866 3.3808 2.8427
C 0.7018 1.2965 -0.0915
C 0.1164 0.1376 -0.4141
SMILES: C[S@](=O)/C=C/C=C\[SiH3]

18
C5H10OSSi
H -2.1402 -0.9748 1.6540
C 0.8826 0.1440 0.3415
H 2.9323 1.6843 -1.3543
H 0.2070 -1.2767 1.8177
H 4.3756 -0.2347 -1.1177
H -3.9196 -1.0802 -0.1739
H 4.4164 1.4826 0.5363
H -3.9944 0.0527 -1.5498
S -2.3829 0.7513 0.0125
Si 3.5386 0.7441 -0.3943
C 2.1887 -0.1218 0.5355
H 2.4423 -0.8805 1.2732
O -1.4938 1.3915 -0.9816
H 0.5616 0.8821 -0.3810
C -0.1517 -0.5511 1.0938
H -2.6439 -1.1155 -1.4389
C -1.4834 -0.4063 1.0049
C -3.3353 -0.4910 -0.8779
SMILES: C[S@](=O)/C=C\C=C\[SiH3]

28
C12H11F3OS
H -1.5359 2.7074 -4.5721
H 1.8067 -1.0175 0.2249
C 1.5542 -0.7920 3.5867
C -0.5160 -0.1753 2.5438
H -0.2004 -0.2014 4.6673
H 0.0645 0.0107 -3.9106
C -0.9471 0.1761 -3.5589
H -1.5444 0.1498 2.6270
H 0.6372 -0.3233 -1.4348
C 1.3614 -0.8206 1.1896
C 2.1169 -1.0188 2.3317
F 3.1966 -2.0419 4.7120
H -0.5349 1.8500 -5.7939
C 2.3992 -0.9714 4.8113
C 0.2366 -0.3702 3.6946
C 0.0309 -0.3887 1.2758
H -2.2062 2.3328 -6.1890
S -2.1856 0.4317 -4.7995
O -3.4540 0.7314 -4.0983
C -0.8072 -0.1553 0.1007
H 3.1391 -1.3605 2.2546
H -2.3642 0.2724 -2.0447
F 1.6622 -1.1231 5.9151
C -0.4020 -0.1476 -1.1821
F 3.1996 0.0854 5.0179
H -1.8537 0.0480 0.3031
C -1.5381 2.0004 -5.3985
C -1.3154 0.1114 -2.2736
SMILES: C[S@](=O)/C=C/C=C/c1ccc(C(F)(F)F)cc1